# Calculated electron affinities of radicals (isolated molecules, 298.15 K, ±3 kJ/mol)

radical: anion; electron affinity (kJ/mol)
- CC(C)(C)c1cc(Cc2ccccc2)c(C[NH])o1: CC(C)(C)c1cc(Cc2ccccc2)c(C[NH-])o1; 126
- CC(C)(C)c1cc(C=O)oc1C([NH])=O: CC(C)(C)c1cc(C=O)oc1C([NH-])=O; 335